Calculated acidities of CC(C)C1CC(CO)C(=O)O1 (isolated molecules, 298.15 K, ±0.5 kcal/mol):

ion formed: atom | deprotonation enthalpy (kcal/mol)
CC(C)C1C[C-](CO)C(=O)O1: C | 361.8
CC(C)C1CC(C[O-])C(=O)O1: O | 364.6